Bond dissociation enthalpy by substituent, computed (gas phase, 298.15 K, ±2 kJ/mol)

substituent: molecule | product | bond dissociation enthalpy (kJ/mol)
vinyl: C=CCOCOCS | C=C[CH]OCOCS + [H] | 340
cyclobutyl: SCOCOCC1CCC1 | SCOCO[CH]C1CCC1 + [H] | 395
2-oxopropyl: CC(=O)CCOCOCS | CC(=O)C[CH]OCOCS + [H] | 402
difluoromethyl: FC(F)COCOCS | FC(F)[CH]OCOCS + [H] | 403
H: COCOCS | [CH2]OCOCS + [H] | 407

benzyl: CN(CS(C)(=O)=O)C(=O)CCc1ccccc1 | CN([CH]S(C)(=O)=O)C(=O)CCc1ccccc1 + [H] | 406
bromo: CN(CS(C)(=O)=O)C(=O)CBr | CN([CH]S(C)(=O)=O)C(=O)CBr + [H] | 407
methylsulfonyl: CN(CS(C)(=O)=O)C(=O)CS(C)(=O)=O | CN([CH]S(C)(=O)=O)C(=O)CS(C)(=O)=O + [H] | 409
carboxy: CN(CS(C)(=O)=O)C(=O)CC(=O)O | CN([CH]S(C)(=O)=O)C(=O)CC(=O)O + [H] | 410
nitro: CN(CS(C)(=O)=O)C(=O)C[N+](=O)[O-] | CN([CH]S(C)(=O)=O)C(=O)C[N+](=O)[O-] + [H] | 413

H: N#CC(O)CC1CCC1 | N#CC(O)[CH]C1CCC1 + [H] | 418
propargyl: C#CCC(O)(C#N)CC1CCC1 | C#CCC(O)(C#N)[CH]C1CCC1 + [H] | 419
2-thienyl: N#CC(O)(CC1CCC1)c1cccs1 | N#CC(O)([CH]C1CCC1)c1cccs1 + [H] | 419
2-hydroxyethyl: N#CC(O)(CCO)CC1CCC1 | N#CC(O)([CH]C1CCC1)CCO + [H] | 420
acetoxy: CC(=O)OC(O)(C#N)CC1CCC1 | CC(=O)OC(O)(C#N)[CH]C1CCC1 + [H] | 424